Tautomers, calculated (isolated molecules, 298.15 K, machine-learned potential, ±0.5 kcal/mol)

tautomer A,tautomer B,ΔH (A to B) (kcal/mol),ΔG (A to B) (kcal/mol)
O=C(O)c1cc([N+](=O)[O-])cc(S)n1,O=C(O)c1cc([N+](=O)[O-])cc(=S)[nH]1,1.8,2.0
O=Cc1cc(CO)nc(Cc2ccccc2)c1,O=CC1=CC(=Cc2ccccc2)NC(CO)=C1,14.9,15.0
O=Cc1cc(O)nc([N+](=O)[O-])c1,O=Cc1cc([N+](=O)[O-])[nH]c(=O)c1,1.0,1.0
Oc1cc(Br)cc(C(F)(F)F)n1,O=c1cc(Br)cc(C(F)(F)F)[nH]1,1.7,1.5
Oc1cc(O)nc(O)c1,O=c1cc(O)cc(O)[nH]1,5.3,5.0
Oc1cc(O)nc(O)c1,O=C1C=C(O)CC(=O)N1,-2.6,-3.3
Oc1cc(O)nc(O)c1,O=C1C=C(O)NC(=O)C1,6.1,5.0
Oc1cc(O)nc(O)c1,O=C1CC(O)=CC(O)=N1,13.6,12.9
C#Cc1cnc(C(C)=O)cn1,C#Cc1cnc(C(=C)O)cn1,8.0,8.8